Proton affinities, computed (gas phase, 298.15 K, ±2 kJ/mol)

**O=C1CC([N+](=O)[O-])C(=O)O1**

ion formed                       atom  proton affinity (kJ/mol)
O=C1CC([N+](=O)[O-])C(=[OH+])O1  O     750
O=C1OC(=[OH+])CC1[N+](=O)[O-]    O     744

**O=C1CC(c2ccc(C(F)(F)F)cc2)C(=O)O1**

ion formed                             atom  proton affinity (kJ/mol)
O=C1CC(c2ccc(C(F)(F)F)cc2)C(=[OH+])O1  O     792
O=C1OC(=[OH+])CC1c1ccc(C(F)(F)F)cc1    O     791

**O=C1CC(c2ccc(Cl)cc2)C(=O)O1**

ion formed                       atom  proton affinity (kJ/mol)
O=C1CC(c2ccc(Cl)cc2)C(=[OH+])O1  O     802
O=C1OC(=[OH+])CC1c1ccc(Cl)cc1    O     800

**O=C1CC(c2ccc(F)cc2)C(=O)O1**

ion formed                      atom  proton affinity (kJ/mol)
O=C1CC(c2ccc(F)cc2)C(=[OH+])O1  O     803
O=C1OC(=[OH+])CC1c1ccc(F)cc1    O     801